Isomers of C11H12F3N (calculated, gas phase, 298.15 K, from a machine-learned potential, ±1 kJ/mol)

| isomer | enthalpy above the lowest of these (kJ/mol) |
| --- | --- |
| Nc1ccc([C@H]2CC[C@@H]2C(F)(F)F)cc1 | 0 |
| Nc1ccc([C@H]2CC[C@H]2C(F)(F)F)cc1 | 12 |